**Deprotonation enthalpies of COCc1nn[nH]n1 (computed, gas phase, 298.15 K, machine-learned potential, ±1.9 kJ/mol)**

ion formed     atom  deprotonation enthalpy (kJ/mol)
COCc1nn[n-]n1  N     1375.5